Tautomers, computed (gas phase, 298.15 K, from a machine-learned potential, ±0.02 eV):

tautomer A                     tautomer B                     ΔH (A to B) (eV)  ΔG (A to B) (eV)  B at equilibrium (%)
O=CC(C=CC(F)(F)F)Oc1ccccc1     OC=C(C=CC(F)(F)F)Oc1ccccc1     -0.073            -0.042            84
O=CC(C=CC(F)(F)F)c1ccc(Cl)cc1  OC=C(C=CC(F)(F)F)c1ccc(Cl)cc1  -0.053            -0.032            78
O=CC(C=CC1CC1)OC(F)(F)F        OC=C(C=CC1CC1)OC(F)(F)F        0.147             0.180             <1
O=CC(C=CC1CCC1)Cc1ccccc1       OC=C(C=CC1CCC1)Cc1ccccc1       0.167             0.171             <1
O=CC(C=CC1CO1)[N+](=O)[O-]     O=CC(C=CC1CO1)=[N+]([O-])O     0.067             0.108             1
O=CC(C=CC1CO1)[N+](=O)[O-]     O=[N+]([O-])C(C=CC1CO1)=CO     -0.154            -0.090            97
O=CC(C=CCCO)B(O)O              OC=C(C=CCCO)B(O)O              0.048             0.059             9
O=CC(C=CCF)c1ccco1             OC=C(C=CCF)c1ccco1             -0.082            -0.033            78
O=CC(C=CCl)CCO                 OC=C(C=CCl)CCO                 0.220             0.243             <1
O=CC(C=CCl)c1ccco1             OC=C(C=CCl)c1ccco1             -0.039            -0.004            54
O=CC(C=CO)CO                   O=CCC(C=O)CO                   -0.194            -0.237            >99
O=CC(C=CO)CO                   O=CCC(=CO)CO                   0.053             0.016             35
O=CC(C=CO)CO                   OC=CC(=CO)CO                   0.369             0.326             <1
O=CC(C=CO)c1ccc(Cl)cc1         O=CCC(=CO)c1ccc(Cl)cc1         -0.057            -0.063            92
O=CC(C=CO)c1ccc(Cl)cc1         OC=CC(=CO)c1ccc(Cl)cc1         0.169             0.152             <1
O=CC(C=CO)c1ccc(Cl)cc1         O=CCC(C=O)c1ccc(Cl)cc1         -0.325            -0.362            >99
O=CC(C=CS)OC(F)(F)F            OC=C(C=CS)OC(F)(F)F            0.161             0.166             <1
O=CC(C=CS)OC(F)(F)F            OC=C(CC=S)OC(F)(F)F            0.348             0.363             <1
O=CC(C=CS)OC(F)(F)F            O=CC(CC=S)OC(F)(F)F            0.067             0.046             14